## Geometry, computed (gas phase, Å, at the energy minimum)

23
C11H10OS
C -1.07 0.58 -1.12
C 0.93 -0.28 1.92
H -2.95 1.48 3.61
S -0.41 -1.13 -2.90
C 0.03 -0.58 2.86
C 1.69 0.89 0.04
H -2.73 -0.92 -3.62
H 2.73 0.78 0.36
C -1.11 0.23 3.14
C 0.01 -0.15 -1.54
H 1.55 1.89 -0.37
O 0.84 0.85 1.18
H 0.18 -1.48 3.44
C -2.24 0.34 -1.89
H -3.19 0.82 -1.70
C -2.09 0.89 3.39
H -1.03 1.23 -0.26
H 3.30 -0.99 -0.93
C 2.31 -1.03 -1.36
C 1.36 -0.16 -0.99
H 1.77 -0.93 1.72
H 2.13 -1.79 -2.11
C -2.03 -0.56 -2.89

Structure: C#C/C=C\OCC(=C)c1cccs1

28
C11H16O
H 3.96 1.75 2.41
C -0.87 -0.56 0.77
H -2.22 -0.09 -2.90
H 2.44 2.67 1.90
C -3.67 0.96 -0.77
C -2.68 -0.82 -2.23
H -4.66 0.72 -1.15
H -3.67 -1.05 -2.62
C 2.99 1.74 1.94
H 3.90 -2.08 -1.90
C -2.76 -0.27 -0.81
H 0.69 1.59 0.77
O 0.35 -0.37 1.34
H -1.41 -1.33 1.30
C 3.21 -0.70 1.50
C 3.71 -1.69 -0.93
C 2.49 0.62 1.42
H -3.20 -1.04 -0.16
C -1.39 0.06 -0.28
H -2.08 -1.73 -2.26
C 1.17 0.61 0.71
H -0.84 0.83 -0.81
C 3.50 -1.25 0.17
H 4.15 -0.57 2.04
H 2.60 -1.41 2.05
H -3.25 1.75 -1.40
H 1.31 0.34 -0.34
H -3.76 1.35 0.24

Structure: C#CCC(=C)CO/C=C/C(C)C

28
C11H16O
C -1.40 -0.42 -1.32
O -0.38 0.03 -0.43
H -0.44 -2.40 0.43
H -1.31 0.08 -2.29
H 1.45 0.69 2.71
C -3.54 -2.32 1.18
H -4.44 -2.16 1.72
H 1.94 0.53 0.28
C -2.52 -2.50 0.57
C 2.87 2.45 0.08
H 3.89 2.10 0.25
C -1.28 -2.70 -0.19
H 2.79 3.46 0.51
H 3.16 1.02 2.40
H -1.09 -3.54 -2.77
C -1.15 -2.47 -2.67
H -1.17 -3.76 -0.43
H -1.11 -1.87 -3.57
C -0.53 1.33 -0.03
C 2.15 1.38 2.23
H 0.23 3.03 0.85
C -1.27 -1.90 -1.47
C 1.86 1.52 0.74
H -1.53 1.74 -0.15
H -2.38 -0.18 -0.89
H 2.05 2.35 2.73
C 0.46 2.02 0.52
H 2.70 2.53 -0.99

Structure: C#CCC(=C)CO/C=C\C(C)C

26
C10H14O2
H -2.30 0.19 -0.77
C 1.13 0.44 1.92
H 0.34 -1.07 -1.71
C 0.69 -0.04 0.57
H 2.76 1.55 1.19
H -0.91 1.27 -3.16
H 1.52 0.98 6.43
H -1.59 -0.65 -5.07
C -1.02 -0.36 -4.19
H -2.54 -0.97 -2.82
C 0.78 0.35 4.39
H 2.56 1.52 3.03
C -1.48 -1.16 -2.98
C 2.21 1.21 2.05
H -1.36 -2.22 -3.19
H 1.29 0.42 -0.22
C 0.30 -0.06 3.07
C 1.18 0.69 5.47
C -0.70 -0.79 -1.75
O -0.68 0.31 0.41
H 0.26 -1.15 3.03
C -1.26 -0.10 -0.75
H 0.04 -0.55 -4.38
H 0.78 -1.13 0.50
O -1.26 1.03 -4.02
H -0.73 0.28 2.93

Structure: C#CCC(=C)CO/C=C/CCO

19
C8H9ClO
C 0.97 -1.17 -0.63
H -0.96 -1.67 1.27
H 2.69 2.79 0.35
C -0.44 -0.68 -0.54
C 2.52 1.78 0.68
Cl 2.94 1.44 2.31
C -1.01 -0.66 0.86
H 1.33 -1.12 -1.66
H -2.14 0.03 -1.57
C -1.11 -0.30 -1.63
H -0.64 -0.33 -2.60
H 1.75 1.12 -1.15
C 2.02 0.86 -0.14
O 1.84 -0.43 0.24
H -0.37 -0.05 1.49
C -2.39 -0.18 0.94
H 1.05 -2.20 -0.28
C -3.53 0.21 1.00
H -4.53 0.56 1.07

Structure: C#CCC(=C)CO/C=C\Cl

27
C10H15NO
C -3.50 2.21 1.30
C 1.17 0.56 1.90
N 1.18 -1.24 -2.11
C 0.89 -1.76 -0.84
H 1.51 -0.14 2.66
H -0.50 -0.30 3.83
H -0.01 0.51 -2.22
C 0.57 -1.99 -3.19
H 1.41 0.45 -3.29
H -0.75 1.19 0.02
H 1.73 1.49 1.99
C -2.33 1.97 1.15
H -0.52 -1.84 -3.24
C 1.01 -1.20 0.37
H 0.76 -3.05 -3.06
H 0.77 -1.78 1.25
O 1.49 0.07 0.60
C -0.91 1.68 0.98
C 1.04 0.19 -2.30
C -0.30 0.82 2.06
H -0.35 2.62 0.93
H 1.62 0.73 -1.55
H 0.58 -2.79 -0.84
C -0.99 0.32 3.09
H -4.53 2.42 1.42
H 1.00 -1.68 -4.13
H -2.04 0.54 3.23

Structure: C#CCC(=C)CO/C=C\N(C)C